Molecules heated until they break, 1.5 ps at each temperature, computed:

SMILES                                                                        first breaks at (K)  bonds broken                             pieces
BNNc1sc(C(=O)O)c(C#N)c1[SiH2]C(F)(F)C(F)(F)P                                  3200                 N–N                                      C8H6F4N2O2PSSi and BH3N
C=CC1COC(c2ccc(S[SiH3])cc2)COC(PC=O)CO1                                       3200                 C–C, C–H and C–O                         C14H18O4PSSi, CH2 and H
[N-]=[N+]=NB1NBN(C=CC23CC4CC(CC(C4)C2)C3)BN1                                  4000                 4 C–C and 4 C–H                          C9H15B3N6, C3H3 and 3 H
ONC=Cc1ccc2c(c1)C1c3ccc(C=CNO)cc3C2c2cc(C=CNO)ccc21                           2500                 2 N–O                                    C26H22N3O2 and HO
[N-]=[N+]=N[SiH2][Si]([SiH2]N=[N+]=[N-])([SiH2]N=[N+]=[N-])[SiH2]N=[N+]=[N-]  4000                 2 N=N, N–Si and Si–H                     Si5H8N8 and 2 N2
CC(C)(OONNc1ccc2ccc3cc(C=CC(F)(F)C#CC#N)c(C#CPC4CC4)c4ccc1c2c34)C1CCCCC1      1800                 N–H and O–O                              C27H16F2N3OP and C9H18O
C1C2CC1(NNP1(NNC34CC(C3)C4)=N[PH2]=N[PH2]=N1)C2                               3200                 4 C–C, C–H, C–N, 2 N=P, 2 N–H and 2 N–P  C5H9N2, P2H5N2, C3H4, C2H2, PN and 3 other small pieces
CC(C)(O)OOC1C(P)C(P)C1[SiH2]C(=O)OCNO                                         2500                 3 C–C, C–H, C–O, N–H, N–O and O–O        C3H7O2PSi, C2H4O2, C2H4OP, CH3, CHN and 2 other small pieces
CC(C)(C)c1c(SSSC#Cc2ccccc2)ccc2cccc(-c3ccc(C(F)(F)F)cc3)c12                   3200                 S–S                                      C21H18F3S and C8H5S2
FC(F)(F)/C=C/NNc1ccc2c(c1)C1(NN/C=C/C(F)(F)F)c3ccccc3C2c2ccccc21              4000                 2 C~C, 2 C–C and 2 N–N                   C20H14N2 and 2 C3H3F3N
C=CC#CS(=O)(=O)C#CC=C                                                         none up to 4000      none                                     C8H6O2S
COC(=O)C12CC(C34CC5CC(C(=O)ONO)(CC([N+](=O)[O-])(C5)C3)C4)(C1)C2              3200                 4 C–C, C–H and N–O                       C17H21NO4, H2NO, CO2 (carbon dioxide) and H